Bond dissociation enthalpies (computed, gas phase, 298.15 K, from a machine-learned potential, ±0.5 kcal/mol):

**N#CCNC(=O)OC[N+](=O)[O-]**

bond: radicals formed, bond dissociation enthalpy (kcal/mol)
- C-C: [C]#N + [CH2]NC(=O)OC[N+](=O)[O-], 109.9
- C-N: [CH2]C#N + [NH]C(=O)OC[N+](=O)[O-], 86.3
- C-N: N#CC[NH] + O=[C]OC[N+](=O)[O-], 105.0
- C-O: N#CCN[C]=O + [O]C[N+](=O)[O-], 99.6
- C-O: N#CCNC([O])=O + [CH2][N+](=O)[O-], 89.5
- C-H: N#C[CH]NC(=O)OC[N+](=O)[O-] + hydrogen atom ([H]), 86.0
- N-H: N#CC[N]C(=O)OC[N+](=O)[O-] + hydrogen atom ([H]), 110.4
- C-H: N#CCNC(=O)O[CH][N+](=O)[O-] + hydrogen atom ([H]), 100.4
- C-N: [CH2]OC(=O)NCC#N + O=[N+][O-], 59.1

**N#CCNC(=O)OCc1ccccc1**

- C-C: [C]#N + [CH2]NC(=O)OCc1ccccc1, 110.5
- C-N: [CH2]C#N + [NH]C(=O)OCc1ccccc1, 85.5
- C-N: N#CC[NH] + O=[C]OCc1ccccc1, 101.4
- C-O: N#CCN[C]=O + [O]Cc1ccccc1, 101.0
- C-O: N#CCNC([O])=O + benzyl radical ([CH2]c1ccccc1), 78.9
- C-C: [CH2]OC(=O)NCC#N + phenyl radical ([c]1ccccc1), 102.5
- C-H: N#C[CH]NC(=O)OCc1ccccc1 + hydrogen atom ([H]), 84.7
- N-H: N#CC[N]C(=O)OCc1ccccc1 + hydrogen atom ([H]), 109.1
- C-H: N#CCNC(=O)O[CH]c1ccccc1 + hydrogen atom ([H]), 88.5
- C-H: N#CCNC(=O)OCc1[c]cccc1 + hydrogen atom ([H]), 112.8
- C-H: N#CCNC(=O)OCc1c[c]ccc1 + hydrogen atom ([H]), 112.8
- C-H: N#CCNC(=O)OCc1cc[c]cc1 + hydrogen atom ([H]), 112.8

**N#CCOC(=O)NCC(N)=O**

- C-C: [C]#N + [CH2]OC(=O)NCC(N)=O, 114.3
- C-O: [CH2]C#N + NC(=O)CNC([O])=O, 77.1
- C-O: N#CC[O] + NC(=O)CN[C]=O, 100.1
- C-N: N#CCO[C]=O + [NH]CC(N)=O, 102.7
- C-N: N#CCOC([NH])=O + [CH2]C(N)=O, 95.0
- C-C: [CH2]NC(=O)OCC#N + N[C]=O, 82.2
- C-N: N#CCOC(=O)NC[C]=O + amino radical ([NH2]), 101.0
- C-H: N#C[CH]OC(=O)NCC(N)=O + hydrogen atom ([H]), 89.6
- N-H: N#CCOC(=O)[N]CC(N)=O + hydrogen atom ([H]), 110.3
- C-H: N#CCOC(=O)N[CH]C(N)=O + hydrogen atom ([H]), 85.4
- N-H: N#CCOC(=O)NCC([NH])=O + hydrogen atom ([H]), 113.7